Calculated conformers (isolated molecules, atoms numbered as in the SMILES, hydrogens last, from a machine-learned potential, ±0.4 kJ/mol)

**O=C(O)Nc1ncns1**

conformer: shape | energy above the lowest (kJ/mol)
1: O1-C2-O3-H10 0°; O1-C2-N4-C5 0°; C2-N4-C5-N6 -180° | 0.0
2: O1-C2-O3-H10 0°; O1-C2-N4-C5 180°; C2-N4-C5-N6 -180° | 11.7
3: O1-C2-O3-H10 -180°; O1-C2-N4-C5 179°; C2-N4-C5-N6 1°; hydrogen bond O3-H···N6 1.76 Å | 13.0
4: O1-C2-O3-H10 179°; O1-C2-N4-C5 0°; C2-N4-C5-N6 179° | 30.2

**C[C@H]1C(=O)NC(=O)[C@H]1c1ccc(N)cc1**

1: C6-C8-C9-C10 -137°; C11-C12-N13-H24 26° | 0.0
2: C6-C8-C9-C10 31°; C11-C12-N13-H24 -27° | 0.0
3: C6-C8-C9-C10 -154°; C11-C12-N13-H24 -157° | 0.6

**C[C@H]1C(=O)NC(=O)[C@@H]1c1ccc(N)cc1**

1: C6-C8-C9-C10 -45°; C11-C12-N13-H24 157° | 0.0
2: C6-C8-C9-C10 137°; C11-C12-N13-H24 157° | 0.7
3: C6-C8-C9-C10 -128°; C11-C12-N13-H24 156° | 3.5

**COC(=O)c1ccc2ccc(C(C)(C)C)nc2c1**

1: C1-O2-C3-O4 0°; O2-C3-C5-C6 -180°; C10-C11-C12-C13 180° | 0.0
2: C1-O2-C3-O4 0°; O2-C3-C5-C6 0°; C10-C11-C12-C13 180° | 1.8
3: C1-O2-C3-O4 0°; O2-C3-C5-C6 0°; C10-C11-C12-C13 0° | 2.0
4: C1-O2-C3-O4 -1°; O2-C3-C5-C6 -2°; C10-C11-C12-C13 179° | 6.5

**C#Cc1ccc(NCc2ccc3ncncc3n2)cc1**

1: C5-C6-N7-C8 -18°; C6-N7-C8-C9 -164°; N7-C8-C9-C10 -171° | 0.0
2: C5-C6-N7-C8 15°; C6-N7-C8-C9 -78°; N7-C8-C9-C10 -24° | 1.6
3: C5-C6-N7-C8 17°; C6-N7-C8-C9 -81°; N7-C8-C9-C10 -18° | 1.7
4: C5-C6-N7-C8 15°; C6-N7-C8-C9 -78°; N7-C8-C9-C10 -34° | 1.8

**CC(=O)NN1CCN(N(C)C)CC1**

1: C1-C2-N4-N5 -4°; C2-N4-N5-C6 -114°; C7-N8-N9-C10 82°; N4 on N5 equatorial; N9 on N8 equatorial | 0.0
2: C1-C2-N4-N5 -177°; C2-N4-N5-C6 61°; C7-N8-N9-C10 82°; N4 on N5 equatorial; N9 on N8 equatorial | 4.1
3: C1-C2-N4-N5 -173°; C2-N4-N5-C6 84°; C7-N8-N9-C10 -43°; N4 on N5 equatorial; N9 on N8 equatorial | 9.2
4: C1-C2-N4-N5 1°; C2-N4-N5-C6 -121°; C7-N8-N9-C10 177°; N4 on N5 equatorial; N9 on N8 equatorial | 15.8
5: C1-C2-N4-N5 3°; C2-N4-N5-C6 72°; C7-N8-N9-C10 82°; N4 on N5 equatorial; N9 on N8 equatorial | 20.2